Heats of reaction, computed (gas phase, 298.15 K, ±0.4 to 0.9 kcal/mol)

reaction	ΔH (kcal/mol)	Gibbs energy of reaction (kcal/mol)
CC(=N)[SiH3] + C ⇌ CC + N=C[SiH3]	8.6	8.1
CC(=N)[SiH3] + ClCl ⇌ N=C([SiH3])CCl + Cl	-26.8	-26.2
CC(=N)[SiH3] + [H][H] ⇌ CC(N)[SiH3]	-21.6	-12.5
CC(=N)c1ccc(C#N)cc1 + C ⇌ CC + N#Cc1ccc(C=N)cc1	9.2	8.0
CC(=N)c1ccc(C#N)cc1 + O[N+](=O)[O-] ⇌ CC(=N)c1ccc(C#N)c([N+](=O)[O-])c1 + O	-23.7	-22.2
CC(=N)c1ccc(C#N)cc1 + ClCl ⇌ N#Cc1ccc(C(=N)CCl)cc1 + Cl	-25.9	-25.2
CC(=N)c1ccc(C#N)cc1 + ClCl ⇌ CC(=N)c1ccc(C#N)c(Cl)c1 + Cl	-27.2	-26.6
CC(=N)c1ccc(C#N)cc1 + O[N+](=O)[O-] ⇌ CC(=N)c1ccc(C#N)cc1[N+](=O)[O-] + O	-22.2	-21.2
CC(=N)c1ccc(C#N)cc1 + O ⇌ CC(=N)c1ccc(C(N)=O)cc1	-17.6	-6.2
CC(=N)c1ccc(C#N)cc1 + ClCl ⇌ CC(=N)c1ccc(C#N)cc1Cl + Cl	-24.8	-24.7
CC(=N)c1ccc(C#N)cc1 + [H][H] ⇌ CC(N)c1ccc(C#N)cc1	-19.7	-11.1
CC(=N)c1ccc(C(F)(F)F)cc1 + O[N+](=O)[O-] ⇌ CC(=N)c1ccc(C(F)(F)F)cc1[N+](=O)[O-] + O	-23.0	-21.8
CC(=N)c1ccc(C(F)(F)F)cc1 + O[N+](=O)[O-] ⇌ CC(=N)c1ccc(C(F)(F)F)c([N+](=O)[O-])c1 + O	-22.2	-20.4
CC(=N)c1ccc(C(F)(F)F)cc1 + [H][H] ⇌ CC(N)c1ccc(C(F)(F)F)cc1	-19.6	-11.0
CC(=N)c1ccc(C(F)(F)F)cc1 + C ⇌ CC + N=Cc1ccc(C(F)(F)F)cc1	6.9	5.9
CC(=N)c1ccc(C(F)(F)F)cc1 + ClCl ⇌ CC(=N)c1ccc(C(F)(F)F)c(Cl)c1 + Cl	-24.5	-23.8
CC(=N)c1ccc(C(F)(F)F)cc1 + ClCl ⇌ CC(=N)c1ccc(C(F)(F)F)cc1Cl + Cl	-25.3	-25.1
CC(=N)c1ccc(C(F)(F)F)cc1 + ClCl ⇌ N=C(CCl)c1ccc(C(F)(F)F)cc1 + Cl	-26.1	-25.3